Computed bond strengths (gas phase, 298.15 K, some bonds left out, from a machine-learned potential, ±2 kJ/mol)

NC(=O)COC(=O)CC(N)=O:

| bond | radicals formed | bond dissociation enthalpy (kJ/mol) |
| --- | --- | --- |
| C-N | [NH2] (amino radical) + NC(=O)CC(=O)OC[C]=O | 425 |
| C-C | N[C]=O + [CH2]OC(=O)CC(N)=O | 366 |
| C-O | [CH2]C(N)=O + NC(=O)CC([O])=O | 370 |
| C-O | NC(=O)C[O] + NC(=O)C[C]=O | 420 |
| C-C | NC(=O)CO[C]=O + [CH2]C(N)=O | 388 |
| C-C | [CH2]C(=O)OCC(N)=O + N[C]=O | 357 |
| C-N | NC(=O)COC(=O)C[C]=O + [NH2] (amino radical) | 426 |
| N-H | [NH]C(=O)COC(=O)CC(N)=O + [H] (hydrogen atom) | 480 |
| C-H | NC(=O)[CH]OC(=O)CC(N)=O + [H] (hydrogen atom) | 399 |
| C-H | NC(=O)[CH]C(=O)OCC(N)=O + [H] (hydrogen atom) | 396 |
| N-H | [NH]C(=O)CC(=O)OCC(N)=O + [H] (hydrogen atom) | 477 |

NC(=O)COC(=O)CC1CC1:

| bond | radicals formed | bond dissociation enthalpy (kJ/mol) |
| --- | --- | --- |
| C-N | [NH2] (amino radical) + O=[C]COC(=O)CC1CC1 | 418 |
| C-C | N[C]=O + [CH2]OC(=O)CC1CC1 | 359 |
| C-O | [CH2]C(N)=O + [O]C(=O)CC1CC1 | 355 |
| C-O | NC(=O)C[O] + O=[C]CC1CC1 | 410 |
| C-C | NC(=O)CO[C]=O + [CH2]C1CC1 | 382 |
| C-C | [CH2]C(=O)OCC(N)=O + [CH]1CC1 | 397 |
| N-H | [NH]C(=O)COC(=O)CC1CC1 + [H] (hydrogen atom) | 473 |
| C-H | NC(=O)[CH]OC(=O)CC1CC1 + [H] (hydrogen atom) | 390 |
| C-H | NC(=O)COC(=O)[CH]C1CC1 + [H] (hydrogen atom) | 378 |
| C-H | NC(=O)COC(=O)C[C]1CC1 + [H] (hydrogen atom) | 448 |
| C-H | NC(=O)COC(=O)CC1[CH]C1 + [H] (hydrogen atom) | 455 |

NC(=O)COC(=O)CCc1ccccc1:

| bond | radicals formed | bond dissociation enthalpy (kJ/mol) |
| --- | --- | --- |
| C-N | [NH2] (amino radical) + O=[C]COC(=O)CCc1ccccc1 | 426 |
| C-C | N[C]=O + [CH2]OC(=O)CCc1ccccc1 | 368 |
| C-O | [CH2]C(N)=O + [O]C(=O)CCc1ccccc1 | 364 |
| C-O | NC(=O)C[O] + O=[C]CCc1ccccc1 | 419 |
| C-C | NC(=O)CO[C]=O + [CH2]Cc1ccccc1 | 406 |
| C-C | [CH2]C(=O)OCC(N)=O + [CH2]c1ccccc1 (benzyl radical) | 320 |
| C-C | [CH2]CC(=O)OCC(N)=O + [c]1ccccc1 (phenyl radical) | 440 |
| N-H | [NH]C(=O)COC(=O)CCc1ccccc1 + [H] (hydrogen atom) | 478 |
| C-H | NC(=O)[CH]OC(=O)CCc1ccccc1 + [H] (hydrogen atom) | 393 |
| C-H | NC(=O)COC(=O)[CH]Cc1ccccc1 + [H] (hydrogen atom) | 400 |
| C-H | NC(=O)COC(=O)C[CH]c1ccccc1 + [H] (hydrogen atom) | 375 |
| C-H | NC(=O)COC(=O)CCc1[c]cccc1 + [H] (hydrogen atom) | 475 |
| C-H | NC(=O)COC(=O)CCc1c[c]ccc1 + [H] (hydrogen atom) | 472 |
| C-H | NC(=O)COC(=O)CCc1cc[c]cc1 + [H] (hydrogen atom) | 473 |

NC(=O)COC(=O)CON=O:

| bond | radicals formed | bond dissociation enthalpy (kJ/mol) |
| --- | --- | --- |
| C-N | [NH2] (amino radical) + O=[C]COC(=O)CON=O | 419 |
| C-C | N[C]=O + [CH2]OC(=O)CON=O | 360 |
| C-O | [CH2]C(N)=O + [O]C(=O)CON=O | 362 |
| C-O | NC(=O)C[O] + O=[C]CON=O | 409 |
| C-C | NC(=O)CO[C]=O + [CH2]ON=O | 370 |
| C-O | [CH2]C(=O)OCC(N)=O + [O]N=O | 220 |
| N-O | NC(=O)COC(=O)C[O] + [N]=O | 173 |
| N-H | [NH]C(=O)COC(=O)CON=O + [H] (hydrogen atom) | 475 |
| C-H | NC(=O)[CH]OC(=O)CON=O + [H] (hydrogen atom) | 393 |

NC(=O)COC(=O)CS:

| bond | radicals formed | bond dissociation enthalpy (kJ/mol) |
| --- | --- | --- |
| C-N | [NH2] (amino radical) + O=[C]COC(=O)CS | 424 |
| C-C | N[C]=O + [CH2]OC(=O)CS | 365 |
| C-O | [CH2]C(N)=O + [O]C(=O)CS | 361 |
| C-O | NC(=O)C[O] + O=[C]CS | 411 |
| C-C | NC(=O)CO[C]=O + [CH2]S | 365 |
| C-S | [CH2]C(=O)OCC(N)=O + [SH] (sulfanyl radical) | 294 |
| N-H | [NH]C(=O)COC(=O)CS + [H] (hydrogen atom) | 481 |
| C-H | NC(=O)[CH]OC(=O)CS + [H] (hydrogen atom) | 395 |
| C-H | NC(=O)COC(=O)[CH]S + [H] (hydrogen atom) | 358 |
| S-H | NC(=O)COC(=O)C[S] + [H] (hydrogen atom) | 368 |

NCC(=O)OCBr:

| bond | radicals formed | bond dissociation enthalpy (kJ/mol) |
| --- | --- | --- |
| C-N | [NH2] (amino radical) + [CH2]C(=O)OCBr | 344 |
| C-C | [CH2]N + O=[C]OCBr | 368 |
| C-O | NC[C]=O + [O]CBr | 401 |
| C-Br | [CH2]OC(=O)CN + [Br] (bromine atom) | 285 |
| N-H | [NH]CC(=O)OCBr + [H] (hydrogen atom) | 423 |
| C-H | N[CH]C(=O)OCBr + [H] (hydrogen atom) | 333 |
| C-H | NCC(=O)O[CH]Br + [H] (hydrogen atom) | 417 |